# Computed conformers (gas phase, atoms numbered as in the SMILES, hydrogens last, ±0.1 kcal/mol)

## c1onnc1CN[C@H]1C[C@@H]2C[C@@H]2C1

conformer,shape,energy above the lowest (kcal/mol)
1,N4-C5-C6-N7 -155°; C5-C6-N7-C8 77°; C6-N7-C8-C9 63°,0.00
2,N4-C5-C6-N7 -161°; C5-C6-N7-C8 -179°; C6-N7-C8-C9 72°,0.03
3,N4-C5-C6-N7 -113°; C5-C6-N7-C8 179°; C6-N7-C8-C9 178°,0.61
4,N4-C5-C6-N7 -83°; C5-C6-N7-C8 60°; C6-N7-C8-C9 67°,0.61

## c1onnc1CNCCC[C@@H]1CC[C@@H]2CC[C@H]12

conformer,shape,energy above the lowest (kcal/mol)
1,N4-C5-C6-N7 59°; C5-C6-N7-C8 63°; C6-N7-C8-C9 -172°; N7-C8-C9-C10 61°; C8-C9-C10-C11 54°,0.00
2,N4-C5-C6-N7 63°; C5-C6-N7-C8 63°; C6-N7-C8-C9 -180°; N7-C8-C9-C10 66°; C8-C9-C10-C11 174°,0.69
3,N4-C5-C6-N7 64°; C5-C6-N7-C8 58°; C6-N7-C8-C9 68°; N7-C8-C9-C10 52°; C8-C9-C10-C11 57°,0.93
4,N4-C5-C6-N7 -71°; C5-C6-N7-C8 174°; C6-N7-C8-C9 -177°; N7-C8-C9-C10 -178°; C8-C9-C10-C11 -177°,1.43
5,N4-C5-C6-N7 160°; C5-C6-N7-C8 -81°; C6-N7-C8-C9 179°; N7-C8-C9-C10 -72°; C8-C9-C10-C11 73°,1.86

## c1onnc1CNCCC[C@@H]1CC[C@H]2CC[C@@H]12

conformer,shape,energy above the lowest (kcal/mol)
1,N4-C5-C6-N7 -159°; C5-C6-N7-C8 80°; C6-N7-C8-C9 179°; N7-C8-C9-C10 -176°; C8-C9-C10-C11 -56°,0.00
2,N4-C5-C6-N7 -163°; C5-C6-N7-C8 83°; C6-N7-C8-C9 -175°; N7-C8-C9-C10 -61°; C8-C9-C10-C11 -173°,0.00
3,N4-C5-C6-N7 -63°; C5-C6-N7-C8 -54°; C6-N7-C8-C9 -64°; N7-C8-C9-C10 -55°; C8-C9-C10-C11 -179°,0.11
4,N4-C5-C6-N7 110°; C5-C6-N7-C8 -177°; C6-N7-C8-C9 177°; N7-C8-C9-C10 177°; C8-C9-C10-C11 -178°,0.62
5,N4-C5-C6-N7 111°; C5-C6-N7-C8 -175°; C6-N7-C8-C9 -70°; N7-C8-C9-C10 -51°; C8-C9-C10-C11 -53°,1.11

## c1onnc1CSc1[nH]nc2cnnnc12

conformer,shape,energy above the lowest (kcal/mol)
1,N4-C5-C6-S7 70°; C5-C6-S7-C8 61°; C6-S7-C8-N9 -148°,0.00
2,N4-C5-C6-S7 -68°; C5-C6-S7-C8 -59°; C6-S7-C8-N9 146°,0.00
3,N4-C5-C6-S7 59°; C5-C6-S7-C8 -89°; C6-S7-C8-N9 57°; hydrogen bond N9-H···N4 2.05 Å,1.24
4,N4-C5-C6-S7 74°; C5-C6-S7-C8 -69°; C6-S7-C8-N9 122°,2.09

## c1onnc1S[C@@]12CCCCO[C@@H]1CCCN2

conformer,shape,energy above the lowest (kcal/mol)
1,N4-C5-S6-C7 73°; C5-S6-C7-C8 68°; S6 on C7 axial; C8 on C7 equatorial; O12 on C13 axial,0.00
2,N4-C5-S6-C7 -79°; C5-S6-C7-C8 -51°; S6 on C7 axial; C8 on C7 equatorial; O12 on C13 axial,1.97
3,N4-C5-S6-C7 70°; C5-S6-C7-C8 -71°; S6 on C7 axial; C8 on C7 equatorial; O12 on C13 axial,2.58
4,N4-C5-S6-C7 77°; C5-S6-C7-C8 -145°; S6 on C7 axial; C8 on C7 equatorial; O12 on C13 axial,3.82

## c1onnc1S[C@@]12CCCCO[C@H]1CCCN2

conformer,shape,energy above the lowest (kcal/mol)
1,N4-C5-S6-C7 -92°; C5-S6-C7-C8 -152°; S6 on C7 axial; C8 on C7 equatorial; O12 on C13 equatorial,0.00
2,N4-C5-S6-C7 -104°; C5-S6-C7-C8 60°; S6 on C7 axial; C8 on C7 equatorial; O12 on C13 equatorial,0.34
3,N4-C5-S6-C7 66°; C5-S6-C7-C8 57°; S6 on C7 axial; C8 on C7 equatorial; O12 on C13 equatorial,0.41
4,N4-C5-S6-C7 89°; C5-S6-C7-C8 -55°; S6 on C7 axial; C8 on C7 equatorial; O12 on C13 equatorial,1.43
5,N4-C5-S6-C7 74°; C5-S6-C7-C8 -73°; S6 on C7 axial; C8 on C7 equatorial; O12 on C13 equatorial,2.65